# Geometry, calculated (isolated molecules, Å, at the energy minimum)

## CP(C)[C@H]1C[C@H](N)[C@@H](/C(=C/[C@@H]2CNCN2)OC(F)(F)F)CS1, C13H23F3N3OPS

Rotational constants (GHz): 0.479, 0.124, 0.116

45
C13H23F3N3OPS
H 1.9248 3.0782 0.9813
C -3.8647 -3.1973 0.0826
P -2.3187 -3.1392 1.0802
C -0.4952 1.6246 1.8383
H -2.1361 -2.0986 -1.7566
C 1.7557 1.5234 -0.4613
C -1.1378 -2.1227 -1.3093
S 0.5979 -3.4090 0.3987
H -0.4287 -2.3178 -2.1171
H 2.0427 1.1836 -1.4507
H -3.0399 -5.0411 2.3923
H 1.5608 3.6924 -1.9777
H 4.2619 5.0326 0.3425
H -1.3034 -5.0953 2.0792
H 0.1136 -1.5045 1.7720
N -0.9572 0.2269 -1.8178
C 1.0176 0.6816 0.2597
F -0.9163 2.4145 0.8444
C -1.0712 -3.2629 -0.2968
H 3.9075 2.5814 -1.0704
H -2.4474 -5.5804 0.8073
C -2.2741 -4.8872 1.6329
C 0.5994 -0.6937 -0.1794
C 2.1738 2.8945 -0.0652
H -4.7009 -3.4052 0.7500
H 1.2566 -0.9573 -1.0116
N 2.4703 5.1342 -0.7478
C -0.8348 -0.7441 -0.7325
O 0.6902 1.0509 1.5826
H 4.4432 4.6671 -1.3764
H -1.2336 -4.2103 -0.8193
H 2.1892 5.6375 0.0823
H 0.5450 4.2759 -0.6468
C 0.8014 -1.7027 0.9513
F -1.4611 0.7305 2.0597
N 3.6178 3.0980 -0.2495
H -1.5316 -0.5515 0.0909
C 3.7957 4.5388 -0.5093
H 1.8180 -1.6405 1.3384
H -4.0509 -2.2332 -0.3882
H -3.8285 -3.9719 -0.6863
H -1.8779 0.1629 -2.2337
F -0.3740 2.3600 2.9314
H -0.8594 1.1702 -1.4640
C 1.5602 4.0067 -0.9304

## CP(C)[C@H]1C[C@@H](N)[C@H](/C(=C/[C@@H]2CNCN2)OC(F)(F)F)CS1, C13H23F3N3OPS

Rotational constants (GHz): 0.384, 0.114, 0.101

45
C13H23F3N3OPS
N -1.2247 1.3164 1.3336
F -3.0401 1.0314 -2.0807
H -2.5493 -4.1313 2.2322
H 5.5792 3.9558 -0.1414
H -0.4125 -3.7957 0.7004
H -1.8962 0.5712 1.2006
O -1.6871 -0.7359 -2.2733
C -0.2427 0.6323 -0.8776
H 5.1347 2.2578 0.1295
H 2.6000 3.9310 2.5849
N -1.0630 -4.0511 -0.0357
C -1.1810 -1.6139 -0.1376
C -3.1615 -3.0468 0.6237
P 3.1967 3.7705 0.2191
H -0.6662 -1.4941 0.8106
C -1.0872 -0.6050 -1.0018
H -3.2469 -2.2227 1.3307
H 2.7964 1.3754 0.5036
C -1.9216 -2.8921 -0.3290
H 4.2534 4.4453 2.2797
H 0.3243 3.1445 0.1781
C 4.8384 3.1872 -0.3601
H 4.8190 3.0296 -1.4367
H 3.8746 2.7141 2.3428
C -0.0035 1.0578 0.5767
C 3.5057 3.6926 2.0303
C -2.0010 -5.0326 0.5094
C 1.0742 0.3718 -1.6199
H 0.5393 0.2541 1.0869
H -4.0736 -3.0779 0.0308
F -3.8071 -0.9096 -1.6045
F -3.3188 -0.4242 -3.6446
H -1.4868 -5.8050 1.0746
N -2.9733 -4.3172 1.3323
S 2.1105 1.8390 -1.7413
H 1.6253 -0.4283 -1.1205
H -2.5285 -5.4947 -0.3260
H 0.8764 0.0544 -2.6434
C 0.8551 2.3173 0.6609
H 0.9525 2.5631 1.7202
H -0.7604 1.4503 -1.3840
C 2.2363 2.1908 0.0301
H -2.2551 -2.9731 -1.3612
H -1.6636 2.1623 0.9889
C -2.9403 -0.2648 -2.3916

## CP(C)[C@H]1C[C@H](NC(=O)c2ccnnc2)NCN1, C11H18N5OP

Rotational constants (GHz): 0.722, 0.170, 0.161

36
C11H18N5OP
H 1.5971 -1.8440 -0.1940
H -0.6419 -1.9572 2.4997
N 1.8558 0.0395 1.7700
C -3.9943 0.9120 -0.2242
C -0.3759 -1.4138 0.5417
C -3.8484 0.2965 -2.4958
H 2.8626 2.9883 0.3396
H -5.3688 1.3069 -3.6506
P 2.9542 0.7917 -0.7023
N -5.0333 1.7126 -0.4497
H 1.3027 -1.0730 3.4253
H 5.1675 -0.1624 -0.5586
H 0.7769 1.0514 0.2505
C 1.2372 -1.1356 2.3413
C -2.1760 -0.7343 -0.9851
H 1.5638 0.8491 2.2984
H -3.4073 -0.2585 -3.3107
H 4.5164 2.5170 -0.0378
C 4.1797 -0.4926 -0.2382
H -3.6992 0.8589 0.8158
N -5.5012 1.8426 -1.6893
H 3.9623 -1.4297 -0.7493
H 3.7156 1.8249 1.3875
C 3.5681 2.1575 0.3594
H -1.7562 0.1432 0.8356
H 1.8050 -2.0168 2.0265
H -0.6446 -2.4375 0.2727
N -1.5102 -0.5738 0.1764
C 1.5137 0.2445 0.3477
C -3.3456 0.1763 -1.2174
O -1.8579 -1.5666 -1.8209
H 4.1827 -0.6500 0.8410
H 0.6196 -0.8715 -1.2747
C 0.8848 -1.0177 -0.2292
C -4.9294 1.1530 -2.6753
N -0.1757 -1.2307 1.9739

## CP(C)[C@H]1C[C@@](NOCCC[C@H]2CS2)(C(=O)O)[C@H](Cl)CS1, C13H23ClNO3PS2

Rotational constants (GHz): 0.268, 0.154, 0.116

44
C13H23ClNO3PS2
H 1.4130 4.0565 -0.5706
C -2.2979 -2.0646 -1.2730
H -0.2388 1.3763 0.3184
C -1.9605 -0.9729 -0.2797
H -2.9763 -2.7686 -0.7923
N -1.0160 -0.6275 1.8215
H 0.4658 2.3276 3.9760
C 0.9771 -2.0024 2.4912
H 3.7845 0.9334 -0.4362
O 2.1554 -2.2472 2.5109
S -0.8519 -2.4432 -4.2802
H -1.3971 -2.6259 -1.5290
H 0.0147 3.4854 -1.4996
H 3.8918 2.1937 -1.6590
C -1.9813 -1.1570 -3.6613
H 2.2575 -0.1997 1.1098
C 0.6723 0.3047 3.3129
H -2.4413 -0.6076 -4.4734
H 0.5017 -3.6955 3.0894
O -1.2461 -1.5871 0.7837
H 0.9803 -0.8146 0.0668
C -0.5483 -0.8631 -3.4396
O 0.0356 -2.8878 2.8374
C 0.2760 1.7480 3.0749
C 0.4122 -0.6250 2.1139
H 1.5423 3.7952 -2.3226
H 1.7282 0.2388 3.5655
H 3.5227 2.6280 0.0226
H -2.8689 -0.5056 0.1091
H -3.4936 -0.5846 -2.2901
C 0.8412 1.2977 0.4682
P 1.5912 1.6703 -1.1852
C 3.3630 1.8846 -0.7577
Cl -0.2140 -0.2872 4.7686
S 1.2808 2.4805 1.7674
H -0.7807 1.8180 2.8243
C 1.0980 3.4238 -1.3993
H -1.3509 -0.1913 -0.7439
H -0.0768 -0.1009 -4.0428
C -2.9395 -1.4964 -2.5379
C 1.1939 -0.1257 0.8871
H -1.4959 -1.0257 2.6240
H -3.6748 -2.1987 -2.9298
H -0.1484 -0.9564 -2.4404

## CP(C)[C@H]1C[C@H](NS(=O)(=O)[C@]2(F)CO[C@@](C)(S)S2)S[C@@H]1OCN, C11H22FN2O4PS4

Rotational constants (GHz): 0.272, 0.110, 0.103

45
C11H22FN2O4PS4
H -3.7665 0.2502 3.7067
C -0.9837 3.9457 -0.4858
C -1.0876 1.8936 0.6890
H -0.3599 4.8382 -0.4648
H 2.3575 0.6754 -0.7549
S 0.8477 -4.2614 -3.9887
S 3.0063 -1.3616 -0.1502
H -1.5887 -3.1665 -2.7196
C -3.0917 0.8880 3.1364
P -1.6793 -0.1288 2.5468
C -0.5680 1.2466 1.9703
H 3.1727 -0.9860 -2.8919
H -0.5294 2.0165 2.7457
C 0.8310 0.7477 1.6209
S -0.5643 0.7860 -0.6739
O -0.5124 3.1767 0.6045
H -1.0908 -1.4895 -2.3889
H 3.1369 -2.6590 -3.5181
C 0.5079 -2.7879 -2.9575
F 3.6140 -3.5001 -1.3764
H 1.4795 1.6058 1.4353
H 0.3800 -3.7204 -5.1240
O 2.7106 -2.0019 1.0885
H -2.1720 1.9745 0.6385
H -0.6710 0.4710 4.7138
H 0.0497 -1.0040 4.0293
C -0.9360 -2.3548 -3.0308
C -0.8781 -0.4516 4.1684
N 1.9357 -0.1801 -0.4241
H -1.5445 -1.0726 4.7664
H -2.5889 5.0251 0.1889
H -2.7610 1.7114 3.7722
N -2.3971 4.2086 -0.3716
H 1.2863 0.1362 2.3992
C 0.7037 -0.0610 0.3355
H -3.6505 1.2904 2.2930
C 2.6215 -2.5569 -1.4668
O 1.3169 -1.6959 -3.2849
O 4.2961 -0.8336 -0.4541
S 0.9848 -3.2512 -1.2370
H 0.3532 -1.0697 0.5395
H -0.8050 3.4067 -1.4197
H -1.1742 -2.0885 -4.0598
C 2.6410 -1.9325 -2.8717
H -2.8324 4.3213 -1.2738

## CP(C)[C@H]1C[C@@H](NS(=O)(=O)[C@]2(F)CO[C@](C)(S)S2)S[C@H]1OCN, C11H22FN2O4PS4

Rotational constants (GHz): 0.388, 0.085, 0.078

45
C11H22FN2O4PS4
N 0.8041 0.7486 -0.8021
H 1.3579 -2.3811 1.8405
H -2.9899 -4.4898 0.6815
O 2.5843 2.3006 -0.1146
H -0.0488 4.9160 -2.3579
O 1.1430 2.7818 -2.1041
H 1.6305 0.3019 1.0186
H -0.7573 7.4864 0.4047
H -2.4322 7.0077 0.0915
C -1.2627 3.1745 -0.2710
H -1.2421 3.0665 -1.3580
H 3.1990 -4.2501 1.9095
C 1.4274 -1.5344 -0.1315
C -2.6600 -2.6470 -0.1084
C -0.5819 -2.2516 0.9977
H -1.6132 6.4401 1.5622
H -2.9586 -1.6230 0.1243
C 0.1696 3.1902 0.2757
S 0.6552 4.9085 0.3773
P 1.1988 -4.3677 0.5276
H 2.5136 -1.5263 -0.2108
H 1.9543 -3.7638 -1.7473
H -1.8206 2.3627 0.1885
H -3.1786 -3.2718 1.7703
C 0.9349 -0.1586 0.3219
C -1.0062 5.4496 -0.2227
S -0.9658 5.8301 -2.0147
C -1.4809 6.6825 0.5108
F 0.2221 2.5704 1.5072
O -1.8658 4.3908 0.0965
N -3.2990 -3.5365 0.8051
H 0.0662 0.5650 -1.4665
H -1.0105 -2.7019 1.8952
H 0.2372 -4.2257 -1.6927
O -1.2287 -2.7115 -0.1581
H -2.9635 -2.8897 -1.1223
C 1.2291 -4.4477 -1.3052
H 1.0150 -1.7382 -1.1196
H 1.4934 -5.4652 -1.5929
H 3.5576 -3.6652 0.2705
S -0.6560 -0.4355 1.2078
S 1.3297 2.2781 -0.7826
H 3.3872 -5.3978 0.5881
C 3.0089 -4.4098 0.8486
C 0.9035 -2.5620 0.8613